Geometry (calculated, gas phase, Å, at the energy minimum):

20
C7H11NO
H -1.37 -0.78 -0.88
H -1.04 0.81 3.10
H 0.86 -2.52 -3.53
C -0.67 1.27 0.42
H 0.58 1.43 3.67
H 0.11 -0.97 1.75
H -1.51 0.64 0.72
N -0.13 0.88 -0.88
O 0.48 -2.76 -1.58
H 1.73 -0.37 2.33
H -1.03 2.30 0.33
C 0.46 -2.11 -2.59
C 0.41 1.20 1.46
C -0.59 -0.19 -1.38
H 1.25 1.85 1.30
C 0.70 -0.13 2.08
H -0.88 -0.72 -3.44
C -0.08 -0.71 -2.69
C 0.02 0.94 2.89
H 0.70 -0.05 -3.07

Structure: O=CC/C=N/CC1CC1